A distorted molecule, computed positions (Å), displacements from the relaxed shape (Å), forces (kcal/mol/Å, ±0.2) and work on the way back, half of force times distance (kcal/mol). Atoms in the order of the SMILES, hydrogens last

N#Cc1ccc(C/C(O)=C\CCO)cc1

28
positions, displacements, forces, work
N 3.114 -3.641 -3.538 0.000 0.000 0.000 0.0 0.0 0.0 0.0
C 2.382 -2.892 -3.043 0.000 0.000 0.000 -0.2 0.1 0.2 0.0
C 1.473 -1.967 -2.429 0.000 0.000 0.000 0.4 -0.1 -0.2 0.0
C 1.961 -0.812 -1.818 0.000 0.000 0.000 0.1 0.2 0.1 0.0
C 1.076 0.079 -1.228 0.000 0.000 0.000 0.0 -0.2 0.1 0.0
C -0.297 -0.167 -1.238 0.000 0.000 0.000 0.0 -0.1 -0.1 0.0
C -1.250 0.802 -0.576 0.000 0.000 0.000 -0.4 0.0 -0.4 0.0
C -1.713 0.320 0.766 0.000 0.000 0.000 -1.9 -0.8 0.4 0.0
O -2.488 -0.801 0.619 0.000 0.000 0.000 1.1 -3.2 -0.3 0.0
C -1.456 0.867 1.960 0.000 0.000 0.000 -30.1 0.3 -14.8 0.0
C -0.618 2.078 2.236 0.000 0.000 0.000 -53.3 -23.5 -23.8 0.0
C 0.581 1.437 2.723 -0.171 -0.269 -0.070 125.9 201.8 56.9 39.9
O 1.524 0.987 1.849 0.000 0.000 0.000 -25.2 -53.4 -22.0 0.0
C -0.774 -1.325 -1.856 0.000 0.000 0.000 0.4 0.3 0.3 0.0
C 0.101 -2.223 -2.447 0.000 0.000 0.000 -0.2 0.0 0.0 0.0
H 3.024 -0.618 -1.807 0.000 0.000 0.000 -0.2 -0.1 -0.1 0.0
H 1.458 0.966 -0.742 0.000 0.000 0.000 -0.1 0.0 -0.5 0.0
H -0.772 1.772 -0.475 0.000 0.000 0.000 -0.1 0.0 -0.3 0.0
H -2.134 0.924 -1.206 0.000 0.000 0.000 0.1 0.3 -0.1 0.0
H -2.760 -1.108 1.488 0.000 0.000 0.000 -0.1 0.3 -0.4 0.0
H -1.882 0.374 2.830 0.000 0.000 0.000 0.8 0.7 0.1 0.0
H -1.127 2.714 2.964 0.000 0.000 0.000 8.5 -3.8 3.4 0.0
H -0.473 2.673 1.336 0.000 0.000 0.000 6.6 -2.1 2.6 0.0
H 1.320 2.605 3.024 0.000 0.000 0.000 -42.1 -55.9 -2.8 0.0
H 0.637 1.131 3.717 0.000 0.000 0.000 -11.6 -38.4 31.1 0.0
H 1.025 0.201 1.610 0.000 0.000 0.000 21.8 -22.5 -29.2 0.0
H -1.835 -1.526 -1.862 0.000 0.000 0.000 -0.2 0.1 -0.1 0.0
H -0.269 -3.120 -2.923 0.000 0.000 0.000 0.0 0.2 0.0 0.0

Sum of the work: 39.9 kcal/mol. Energy above the relaxed shape: 50.5 kcal/mol